## Tautomers, calculated (isolated molecules, 298.15 K, ±1.5 to 3 kJ/mol)

| tautomer A | tautomer B | ΔH (A to B) (kJ/mol) | ΔG (A to B) (kJ/mol) | B at equilibrium (%) |
| --- | --- | --- | --- | --- |
| C=C(O)OCC=Cc1cccc(OC)c1 | COc1cccc(C=CCOC(C)=O)c1 | -109 | -111 | >99 |
| CCCCCC=C(O)O | CCCCCCC(=O)O | -109 | -104 | >99 |
| C=C(O)OCNS(=O)(=O)CCN | CC(=O)OCNS(=O)(=O)CCN | -109 | -115 | >99 |
| COc1cn[nH]c1Cl | COc1c[nH]nc1Cl | -7 | -6 | 93 |
| O=CC(=O)NC1=CCC=C(O)C1 | O=C(CO)Nc1cccc(O)c1 | -99 | -100 | >99 |
| O=C1C=CC=C(NC(O)=CO)C1 | O=C(CO)Nc1cccc(O)c1 | -168 | -166 | >99 |
| O=CC(O)N=C1C=CCC(=O)C1 | O=C(CO)Nc1cccc(O)c1 | -153 | -151 | >99 |
| O=CC(=O)NC1=CCCC(=O)C1 | O=C(CO)Nc1cccc(O)c1 | -67 | -68 | >99 |
| CCCOC1Cc2c(CN=O)c(CN)cc(OC)c21 | CCCOC1Cc2c(C=NO)c(CN)cc(OC)c21 | -79 | -77 | >99 |
| C=C(O)c1cc(Cl)no1 | CC(=O)c1cc(Cl)no1 | -42 | -44 | >99 |
| CC(=O)N=C1C=C(C#N)C(=CO)O1 | CC(=O)Nc1cc(C#N)c(C=O)o1 | -61 | -63 | >99 |
| C=C(O)N=C1CC(C#N)=C(C=O)O1 | CC(=O)Nc1cc(C#N)c(C=O)o1 | -135 | -138 | >99 |
| C=C(O)N=C1C=C(C#N)C(C=O)O1 | CC(=O)Nc1cc(C#N)c(C=O)o1 | -143 | -145 | >99 |
| C=C(O)Nc1cc(C#N)c(C=O)o1 | CC(=O)Nc1cc(C#N)c(C=O)o1 | -98 | -100 | >99 |